Electron affinities of radicals, calculated (isolated molecules, 298.15 K, from a machine-learned potential, ±0.02 eV)

radical,anion,electron affinity (eV)
C=C[C](N)C(=O)NCS,C=C[C-](N)C(=O)NCS,1.618
C=CC([NH])C(=O)NCS,C=CC([NH-])C(=O)NCS,1.843
C=CC(N)C(=O)[N]CS,C=CC(N)C(=O)[N-]CS,3.174
C=CC(N)C(=O)NC[S],C=CC(N)C(=O)NC[S-],2.542
[CH2]C(=O)OCC(C)Cl,[CH2-]C(=O)OCC(C)Cl,2.078
[S]c1ccccc1S,[S-]c1ccccc1S,2.707
C[C](CCF)C(=O)OO,C[C-](CCF)C(=O)OO,2.161
CC(CCF)C(=O)O[O],CC(CCF)C(=O)O[O-],2.591
CC[C](Cl)C(C)=O,CC[C-](Cl)C(C)=O,1.823
[CH2]C(=O)C(Cl)CC,[CH2-]C(=O)C(Cl)CC,2.230